Isomers, computed (isolated molecules, 298.15 K)

C5H9NO3 (±0.19 kcal/mol):

isomer: ΔH relative to the lowest isomer listed (kcal/mol)
CO/C=C\OCC(N)=O: 0.0
CO/C=C/OCC(N)=O: 1.0

C11H8FN (±0.6 kcal/mol):

Fc1ccc(-c2ccccn2)cc1: 0.0
N#C/C=C\C=C\c1ccc(F)cc1: 24.1
Fc1cncc(-c2ccccc2)c1: 3.2
N#Cc1ccc(C2=C[C@H]2CF)cc1: 58.8
Fc1cccnc1-c1ccccc1: 2.9

C12H21NOSi (±0.7 kcal/mol):

CN(C)Cc1ccccc1[Si](C)(C)CO: 27.3
C[Si](C)(C)C[C@H](CN)Oc1ccccc1: 15.7
CCOC[Si](C)(C)c1ccccc1CN: 27.2
Cc1ccc([C@](N)(O)C[Si](C)(C)C)cc1: 0.0
C[Si](C)(C)C[C@H](CO)c1ccc(N)cc1: 5.2
C[Si](C)(C)[C@H](CO)Cc1ccc(N)cc1: 8.3